Calculated reaction enthalpies from bond strengths (isolated molecules, 298.15 K, bond dissociation enthalpies in kJ/mol, machine-learned potential, ±3 kJ/mol)

CCC1CCC(c2ccccc2)CC1 + ClCl -> CCC1CCC(c2ccccc2Cl)CC1 + Cl: ΔH -118 kJ/mol
  broken: C-H in CCC1CCC(c2ccccc2)CC1 468, Cl-Cl in ClCl 242
  formed: C-Cl in CCC1CCC(c2ccccc2Cl)CC1 397, H-Cl in Cl 431